**Reaction enthalpies from bond strengths (computed, gas phase, 298.15 K, bond dissociation enthalpies in kJ/mol, ±1.9 kJ/mol)**

CC(C)CCCCF + [H][H] (hydrogen) → CCCCF + CCC (propane)
Broken: C-C in CC(C)CCCCF 365, H-H in [H][H] (hydrogen) 435
Formed: C-H in CCCCF 424, C-H in CCC (propane) 412
ΔH = 800 - 836 = -36 kJ/mol